**Computed electron affinities of radicals (gas phase, 298.15 K, machine-learned potential, ±0.5 kcal/mol)**

radical: anion, electron affinity (kcal/mol)
C=CC1CCC(C[NH])C1: C=CC1CCC(C[NH-])C1, 20.8
[CH2]C(=O)OC1CCCCC1C(F)(F)F: [CH2-]C(=O)OC1CCCCC1C(F)(F)F, 46.0
CCC([CH]C(N)=O)CCC(N)=O: CCC([CH-]C(N)=O)CCC(N)=O, 49.0
O=C1[CH]C(c2ccccc2)CCN1C(F)(F)F: O=C1[CH-]C(c2ccccc2)CCN1C(F)(F)F, 49.7
CCC(C[CH]C(N)=O)CC(N)=O: CCC(C[CH-]C(N)=O)CC(N)=O, 51.5
O=C[C]1CCCC1[N+](=O)[O-]: O=C[C-]1CCCC1[N+](=O)[O-], 53.6
C1=N[N]C2=C1CCS2: c1n[n-]c2c1CCS2, 61.0
[O]CCNC(=O)CC(F)(F)F: O=C(CC(F)(F)F)NCC[O-], 63.3
O=C([CH]C(F)(F)F)NCCO: O=C([CH-]C(F)(F)F)NCCO, 67.2
COC(=O)C1=CC=C(C=O)[N]1: COC(=O)c1ccc(C=O)[n-]1, 80.0
O=C(CC(F)(F)F)[N]CCO: O=C(CC(F)(F)F)[N-]CCO, 80.7
CCC(CCC(N)=O)CC([NH])=O: CCC(CCC(N)=O)CC([NH-])=O, 81.4
CCC(CCC([NH])=O)CC(N)=O: CCC(CCC([NH-])=O)CC(N)=O, 82.6
[O]P(=O)(O)OC1CCCC1: O=P([O-])(O)OC1CCCC1, 99.8